Conformers of COC(=O)/C(O)=C\C(=O)CS (calculated, gas phase, atoms numbered as in the SMILES, hydrogens last, ±0.4 kJ/mol)

conformer: shape | energy above the lowest (kJ/mol)
1: C1-O2-C3-O4 0°; O2-C3-C5-O6 -177°; C3-C5-O6-H15 0°; C5-C7-C8-O9 -111°; C7-C8-C10-S11 -159°; hydrogen bond O6-H···O4 2.05 Å | 0.0
2: C1-O2-C3-O4 6°; O2-C3-C5-O6 -161°; C3-C5-O6-H15 -7°; C5-C7-C8-O9 38°; C7-C8-C10-S11 -75°; hydrogen bond O6-H···O4 2.01 Å | 4.1
3: C1-O2-C3-O4 -5°; O2-C3-C5-O6 163°; C3-C5-O6-H15 5°; C5-C7-C8-O9 -39°; C7-C8-C10-S11 -74°; hydrogen bond O6-H···O4 2.01 Å | 4.6
4: C1-O2-C3-O4 -1°; O2-C3-C5-O6 -180°; C3-C5-O6-H15 1°; C5-C7-C8-O9 -104°; C7-C8-C10-S11 -169°; hydrogen bond O6-H···O4 2.05 Å | 7.3
5: C1-O2-C3-O4 0°; O2-C3-C5-O6 0°; C3-C5-O6-H15 -1°; C5-C7-C8-O9 112°; C7-C8-C10-S11 -79° | 8.2